Reaction enthalpies from bond strengths, calculated (isolated molecules, 298.15 K, bond dissociation enthalpies in kJ/mol, from a machine-learned potential, ±1.9 kJ/mol)

Oc1noc(Cl)n1 + methane (C) → COc1noc(Cl)n1 + hydrogen ([H][H]); broken O-H in Oc1noc(Cl)n1 393, C-H in methane (C) 438; formed O-C in COc1noc(Cl)n1 303, H-H in hydrogen ([H][H]) 435; ΔH 831 - 738 = 93 kJ/mol

SC1C2CCC12 + water (O) → OC1CC2C(S)C12 + hydrogen ([H][H]); broken C-H in SC1C2CCC12 416, O-H in water (O) 496; formed C-O in OC1CC2C(S)C12 403, H-H in hydrogen ([H][H]) 435; ΔH 912 - 838 = 74 kJ/mol